Relaxed molecules: computed positions (Å); atoms in no particular order

atom x y z
H1 2.555 -0.139 -1.403
C2 -0.906 2.806 1.248
C3 -1.161 1.404 0.797
H4 1.844 -1.646 2.171
C5 -1.781 0.059 -1.005
H6 -0.588 2.801 2.283
O7 0.583 -0.107 -0.999
O8 3.263 -2.178 0.195
N9 -0.552 -2.078 -1.217
O10 -1.541 1.364 -0.490
H11 0.689 -0.694 1.302
O12 -1.048 0.411 1.476
H13 -2.537 -0.447 -0.408
H14 1.706 -1.646 -1.827
H15 -2.155 0.222 -2.012
C16 1.799 -0.854 -1.091
C17 -0.552 -0.822 -1.070
H18 -0.140 3.250 0.618
N19 1.570 -1.180 1.326
H20 -1.813 3.396 1.135
C21 2.265 -1.482 0.211
H22 -1.500 -2.440 -1.237

Bonds of each atom but hydrogen, with their lengths:
C2: C3 1.495, H6 1.083, H18 1.087, H20 1.088
C3: C2 1.495, O10 1.343, O12 1.208
C5: O10 1.423, H13 1.088, H15 1.087, C17 1.514
O7: C16 1.430, C17 1.343
O8: C21 1.217
N9: C17 1.265, H22 1.015
O10: C3 1.343, C5 1.423
O12: C3 1.208
C16: H1 1.086, O7 1.430, H14 1.085, C21 1.519
C17: C5 1.514, O7 1.343, N9 1.265
N19: H4 1.003, H11 1.006, C21 1.348
C21: O8 1.217, C16 1.519, N19 1.348

Double bonds: C3=O12, O8=C21, N9=C17

SMILES: CC(=O)OCC(=N)OCC(N)=O

Atoms in the order of the SMILES: C2, C3, O12, O10, C5, C17, N9, O7, C16, C21, N19, O8

---

atom x y z
H1 1.242 -2.368 -1.370
H2 -1.005 1.919 -1.008
C3 -1.987 0.534 1.223
H4 2.122 -2.522 0.178
C5 0.013 0.060 -0.860
H6 -1.152 2.437 1.377
H7 -0.069 1.114 1.789
Cl8 0.588 0.165 -2.555
C9 -0.286 1.450 -0.339
H10 -0.885 -0.557 -0.891
H11 0.629 2.037 -0.347
O12 1.813 -0.054 0.693
C13 1.109 -0.666 -0.078
C14 -0.840 1.434 1.091
C15 1.227 -2.143 -0.305
N16 -2.869 -0.211 1.282
H17 0.349 -2.631 0.122

Bonds of each atom but hydrogen, with their lengths:
C3: C14 1.464, N16 1.156
C5: Cl8 1.793, C9 1.514, H10 1.090, C13 1.530
Cl8: C5 1.793
C9: H2 1.088, C5 1.514, H11 1.087, C14 1.534
O12: C13 1.210
C13: C5 1.530, O12 1.210, C15 1.499
C14: C3 1.464, H6 1.089, H7 1.088, C9 1.534
C15: H1 1.089, H4 1.085, C13 1.499, H17 1.091
N16: C3 1.156

Double bond: O12=C13
Triple bond: C3#N16

SMILES: CC(=O)[C@H](Cl)CCC#N

Atoms in the order of the SMILES: C15, C13, O12, C5, Cl8, C9, C14, C3, N16